Tautomeric equilibria (computed, gas phase, 298.15 K, ±1.4 kJ/mol):

tautomer A: tautomer B; ΔH (A to B) (kJ/mol); ΔG (A to B) (kJ/mol)
NC1C=COC1=S: Nc1ccoc1S; -37; -37
N=c1cn[nH][nH]1: Nc1cn[nH]n1; -108; -109
Nc1cnn[nH]1: Nc1cn[nH]n1; -25; -24
Nc1c[nH]nn1: Nc1cn[nH]n1; -17; -17
N=c1cnc(CO)n[nH]1: Nc1cnc(CO)nn1; -38; -38
Nc1c[nH]cnc1=S: Nc1cncnc1S; -28; -29
Nc1cnc[nH]c1=S: Nc1cncnc1S; 15; 13